Enthalpies of isomers of C12H22N2Si (computed, gas phase, 298.15 K, ±1 kJ/mol)

| isomer | ΔH relative to the lowest isomer listed (kJ/mol) |
| --- | --- |
| C#CN1CN[C@H]2CCC[C@]21C[Si](C)(C)C | 0.0 |
| C#CN1CN[C@H]2CCC[C@@]21C[Si](C)(C)C | 57.9 |